## Computed reaction enthalpies from bond strengths (gas phase, 298.15 K, bond dissociation enthalpies in kJ/mol, machine-learned potential, ±2 kJ/mol)

Fc1ccc(-c2ccccc2)s1 + chloromethane (CCl) → methane (C) + Fc1sc(-c2ccccc2)cc1Cl: ΔH -8.6 kJ/mol
  broken: H-C in Fc1ccc(-c2ccccc2)s1 491.2, C-Cl in chloromethane (CCl) 349.7
  formed: H-C in methane (C) 438.0, C-Cl in Fc1sc(-c2ccccc2)cc1Cl 411.5